## Conformers, computed (isolated molecules, atoms numbered as in the SMILES, hydrogens last, from a machine-learned potential, ±0.004 eV)

### CC(=O)C/C(C)=C\OC(F)(F)F

| conformer | shape | ΔE (eV) |
| --- | --- | --- |
| 1 | C1-C2-C4-C5 88°; C2-C4-C5-C6 77°; C5-C7-O8-C9 -165°; C7-O8-C9-F10 -62° | 0.000 |
| 2 | C1-C2-C4-C5 176°; C2-C4-C5-C6 73°; C5-C7-O8-C9 -160°; C7-O8-C9-F10 -60° | 0.017 |
| 3 | C1-C2-C4-C5 173°; C2-C4-C5-C6 75°; C5-C7-O8-C9 -164°; C7-O8-C9-F10 179° | 0.018 |
| 4 | C1-C2-C4-C5 -175°; C2-C4-C5-C6 -74°; C5-C7-O8-C9 178°; C7-O8-C9-F10 60° | 0.021 |
| 5 | C1-C2-C4-C5 180°; C2-C4-C5-C6 73°; C5-C7-O8-C9 177°; C7-O8-C9-F10 180° | 0.022 |

### CC(=O)C/C(C)=C/S(C)(=O)=O

| conformer | shape | ΔE (eV) |
| --- | --- | --- |
| 1 | C1-C2-C4-C5 172°; C2-C4-C5-C6 -74°; C5-C7-S8-C9 77° | 0.000 |
| 2 | C1-C2-C4-C5 70°; C2-C4-C5-C6 63°; C5-C7-S8-C9 82° | 0.032 |
| 3 | C1-C2-C4-C5 -94°; C2-C4-C5-C6 -77°; C5-C7-S8-C9 77° | 0.035 |
| 4 | C1-C2-C4-C5 -173°; C2-C4-C5-C6 68°; C5-C7-S8-C9 80° | 0.064 |

### CC(=O)C/C(C)=C\S(C)(=O)=O

| conformer | shape | ΔE (eV) |
| --- | --- | --- |
| 1 | C1-C2-C4-C5 163°; C2-C4-C5-C6 115°; C5-C7-S8-C9 104° | 0.000 |
| 2 | C1-C2-C4-C5 153°; C2-C4-C5-C6 87°; C5-C7-S8-C9 -92° | 0.083 |

### CC(=O)C/C(C)=C/[S@@](C)=O

| conformer | shape | ΔE (eV) |
| --- | --- | --- |
| 1 | C1-C2-C4-C5 173°; C2-C4-C5-C6 -70°; C5-C7-S8-C9 113° | 0.000 |
| 2 | C1-C2-C4-C5 178°; C2-C4-C5-C6 -72°; C5-C7-S8-C9 115° | 0.001 |
| 3 | C1-C2-C4-C5 85°; C2-C4-C5-C6 73°; C5-C7-S8-C9 122° | 0.009 |
| 4 | C1-C2-C4-C5 178°; C2-C4-C5-C6 70°; C5-C7-S8-C9 113° | 0.051 |

### CC(=O)C/C=C(/C)Br

| conformer | shape | ΔE (eV) |
| --- | --- | --- |
| 1 | C1-C2-C4-C5 174°; C2-C4-C5-C6 -166° | 0.000 |
| 2 | C1-C2-C4-C5 172°; C2-C4-C5-C6 -158° | 0.001 |
| 3 | C1-C2-C4-C5 -84°; C2-C4-C5-C6 106° | 0.005 |
| 4 | C1-C2-C4-C5 -37°; C2-C4-C5-C6 -97° | 0.072 |